Calculated electron affinities of radicals (isolated molecules, 298.15 K, ±0.5 kcal/mol)

radical: anion | electron affinity (kcal/mol)
C=CC(O)CC([CH]C(C)=O)C=C: C=CC(O)CC(C=C)[CH-]C(C)=O | 47.2
[CH2]C(=O)CC(C=C)CC(O)C=C: C=CC(O)CC(C=C)CC([CH2-])=O | 58.3
C=CC([O])CC(C=C)CC(C)=O: C=CC([O-])CC(C=C)CC(C)=O | 58.6